**Electron affinities of radicals (calculated, isolated molecules, 298.15 K, ±0.5 kcal/mol)**

| radical | anion | electron affinity (kcal/mol) |
| --- | --- | --- |
| O=C[CH]OC[N+](=O)[O-] | O=C[CH-]OC[N+](=O)[O-] | 51.8 |
| COCC(C)(C)C[O] | COCC(C)(C)C[O-] | 45.8 |